Conformers (computed, gas phase, atoms numbered as in the SMILES, hydrogens last, machine-learned potential, ±0.1 kcal/mol):

C#CC(C)(C)COC(=O)n1nnnc1CCOC(F)(F)F:

conformer	shape	relative energy (kcal/mol)
1	C2-C3-C6-O7 64°; C3-C6-O7-C8 -174°; C6-O7-C8-O9 1°; O7-C8-N10-N11 2°; N13-C14-C15-C16 0°	0.00
2	C2-C3-C6-O7 62°; C3-C6-O7-C8 -103°; C6-O7-C8-O9 -9°; O7-C8-N10-N11 7°; N13-C14-C15-C16 -102°	0.10
3	C2-C3-C6-O7 59°; C3-C6-O7-C8 -108°; C6-O7-C8-O9 -10°; O7-C8-N10-N11 3°; N13-C14-C15-C16 -15°	0.13
4	C2-C3-C6-O7 -179°; C3-C6-O7-C8 -132°; C6-O7-C8-O9 -3°; O7-C8-N10-N11 -2°; N13-C14-C15-C16 0°	0.47
5	C2-C3-C6-O7 -64°; C3-C6-O7-C8 173°; C6-O7-C8-O9 -1°; O7-C8-N10-N11 -4°; N13-C14-C15-C16 0°	0.53

C#CC(C)(C)Cc1cccnn1:

conformer	shape	relative energy (kcal/mol)
1	C2-C3-C6-C7 64°; C3-C6-C7-C8 -84°	0.00
2	C2-C3-C6-C7 177°; C3-C6-C7-C8 -93°	1.32
3	C2-C3-C6-C7 -57°; C3-C6-C7-C8 -84°	2.27

C#C[C@](C)([C@H]1N[C@H]2CCSC[C@@H]2S1)n1nc(N)nc1C#CC(=O)O:

conformer	shape	relative energy (kcal/mol)
1	C2-C3-C5-N6 175°; C2-C3-N14-N15 -165°; N15-C16-N17-H39 160°; C21-C22-O24-H41 -180°; N6 on C7 equatorial; S13 on C12 equatorial; hydrogen bond N6-H···N15 2.11 Å	0.00
2	C2-C3-C5-N6 174°; C2-C3-N14-N15 -166°; N15-C16-N17-H39 28°; C21-C22-O24-H41 -180°; N6 on C7 equatorial; S13 on C12 equatorial; hydrogen bond N6-H···N15 2.11 Å	0.02
3	C2-C3-C5-N6 172°; C2-C3-N14-N15 -168°; N15-C16-N17-H39 -157°; C21-C22-O24-H41 180°; N6 on C7 equatorial; S13 on C12 equatorial; hydrogen bond N6-H···N15 2.11 Å	0.35
4	C2-C3-C5-N6 175°; C2-C3-N14-N15 -164°; N15-C16-N17-H39 28°; C21-C22-O24-H41 179°; N6 on C7 equatorial; S13 on C12 equatorial; hydrogen bond N6-H···N15 2.12 Å	0.97
5	C2-C3-C5-N6 -60°; C2-C3-N14-N15 11°; N15-C16-N17-H39 -157°; C21-C22-O24-H41 -180°; N6 on C7 equatorial; S13 on C12 equatorial	3.53

C#C[C@](C)([C@H]1N[C@@H]2CCSC[C@H]2S1)n1nc(N)nc1C#CC(=O)O:

conformer	shape	relative energy (kcal/mol)
1	C2-C3-C5-N6 -63°; C2-C3-N14-N15 -151°; N15-C16-N17-H39 -157°; C21-C22-O24-H41 180°; N6 on C7 equatorial; S13 on C12 equatorial	0.00
2	C2-C3-C5-N6 -178°; C2-C3-N14-N15 -155°; N15-C16-N17-H39 26°; C21-C22-O24-H41 -180°; N6 on C7 equatorial; S13 on C12 equatorial	1.59
3	C2-C3-C5-N6 -63°; C2-C3-N14-N15 -150°; N15-C16-N17-H39 25°; C21-C22-O24-H41 1°; N6 on C7 equatorial; S13 on C12 equatorial	1.85
4	C2-C3-C5-N6 -178°; C2-C3-N14-N15 -154°; N15-C16-N17-H39 -25°; C21-C22-O24-H41 180°; N6 on C7 equatorial; S13 on C12 equatorial	2.28
5	C2-C3-C5-N6 -167°; C2-C3-N14-N15 -155°; N15-C16-N17-H39 158°; C21-C22-O24-H41 2°; N6 on C7 equatorial; S13 on C12 equatorial	3.92